Acidities, calculated (gas phase, 298.15 K, ±2 kJ/mol):

**CSC1CC(OC(C)=O)CO1**

ion formed,atom,deprotonation enthalpy (kJ/mol)
[CH2-]C(=O)OC1COC(SC)C1,C,1534.0

**CSC1CC(S(C)(=O)=O)CO1**

ion formed,atom,deprotonation enthalpy (kJ/mol)
CSC1C[C-](S(C)(=O)=O)CO1,C,1506.6
[CH2-]S(=O)(=O)C1COC(SC)C1,C,1507.1